Fish of single atoms of Al and O, Al6O8, computed

Start (Å):
O (4.43, -0.01, -0.02); O (1.73, 1.49, 0.01); Al (0.36, 2.13, 0.03); O (-0.91, 1.31, -0.11); Al (-2.19, 0.36, 0.04); O (-3.42, -0.76, 0.01); Al (-4.45, -1.65, -0.05); O (-4.50, 0.00, -0.03); Al (-4.49, 1.57, 0.07); O (-3.37, 0.80, -0.04); Al (-1.13, -1.37, 0.03); O (0.25, -2.04, 0.09); Al (1.71, -1.41, -0.09); O (3.09, -0.76, -0.03)

Relaxed: Al6O8
Energy released: 46.2 eV, ±2%

Relaxed positions (Å):
O (2.89, -1.95, -1.19); O (1.90, 0.61, -0.04); Al (1.12, 2.09, 0.13); O (-0.57, 2.14, 0.20); Al (-2.09, 1.46, 0.15); O (-2.24, -0.27, 0.12); Al (-3.79, -1.27, -0.25); O (-5.09, -0.17, -0.13); Al (-5.11, 1.52, 0.06); O (-3.56, 2.25, 0.12); Al (-1.42, -1.85, 0.60); O (0.20, -1.78, 0.13); Al (1.68, -1.05, -0.13); O (3.19, -2.07, 0.14)


Pair of linked rings of single atoms of C and N, C12N12

Start (Å):
N (2.87, -0.02, -0.05); C (2.41, 1.47, -0.05); N (1.40, 2.31, -0.05); C (0.03, 2.74, 0.03); N (-1.41, 2.45, -0.02); C (-2.35, 1.37, 0.06); N (-2.64, -0.01, -0.02); C (-2.46, -1.36, 0.02); N (-1.46, -2.51, -0.06); C (-0.03, -2.80, -0.01); N (1.30, -2.28, 0.06); C (2.40, -1.32, -0.06); N (5.79, -0.06, -0.03); C (5.20, 0.06, 1.36); N (4.18, -0.01, 2.30); C (2.82, 0.02, 2.66); N (1.43, -0.06, 2.47); C (0.55, -0.02, 1.43); N (0.21, 0.03, -0.07); C (0.56, -0.02, -1.44); N (1.58, -0.03, -2.49); C (2.92, -0.06, -2.78); N (4.14, -0.06, -2.38); C (5.10, 0.16, -1.43)

Relaxed: 2 C6N6
Energy released: 27.8 eV, ±2%

Relaxed positions (Å):
N 2.35 -2.92 -0.76
C -0.42 6.21 0.55
N -1.06 5.22 0.54
C -2.00 4.25 0.38
N -1.66 3.10 0.86
C -1.75 1.92 1.14
N -1.70 0.74 1.38
C -1.73 -0.40 1.97
N -1.26 -1.43 1.20
C -0.38 -2.21 1.02
N 0.45 -3.12 0.85
C 1.44 -2.99 -0.03
N 5.68 -2.00 0.04
C 5.14 -1.60 1.21
N 4.01 -0.74 0.98
C 2.94 -0.30 0.95
N 1.73 0.17 0.95
C 1.13 0.48 -0.22
N 2.00 0.30 -1.31
C 2.51 -0.11 -2.29
N 3.02 -0.50 -3.39
C 4.21 -1.16 -3.41
N 4.71 -1.30 -2.10
C 5.16 -1.63 -1.07

Heated to 2200 K, 1.5 ps at each temperature: C8N8 and 2 C2N2


Snake of single atoms of C, H, N and O, CH3N7O

Start (Å):
O 0.05 0.06 0.09
H 0.70 0.93 0.03
N 1.53 1.63 -0.01
N 2.54 0.91 0.01
H 3.23 -0.21 0.03
N 3.97 -1.13 -0.06
H 5.01 -1.68 0.06
N 5.68 -0.75 0.10
N 6.45 0.23 0.06
N 7.22 1.32 -0.09
C 8.21 1.50 -0.07
N 8.99 0.52 0.01

Relaxed: H3NO, CN4 and N2 (nitrogen)
Energy released: 21.2 eV, ±2%

Relaxed positions (Å):
O (2.59, 0.10, -0.20); H (3.45, 0.52, -0.29); N (3.98, 2.97, -0.31); N (3.92, 4.05, -0.09); H (2.41, -1.36, 1.08); N (2.94, -1.23, 0.22); H (2.51, -1.83, -0.46); N (6.07, -1.96, 0.83); N (5.95, -0.93, 0.39); N (5.62, 0.18, -0.11); C (6.67, 1.01, -0.34); N (7.48, 1.80, -0.58)